## Conformers (computed, isolated molecules, atoms numbered as in the SMILES, hydrogens last, machine-learned potential, ±0.1 kcal/mol)

### NC(=O)[C@H](N)CC1CC1

conformer	shape	ΔE (kcal/mol)
1	H10-N1-C2-O3 177°; N1-C2-C4-N5 -14°; C2-C4-N5-H13 -87°; C2-C4-C6-C7 65°; C4-C6-C7-C8 159°	0.00
2	H10-N1-C2-O3 -169°; N1-C2-C4-N5 10°; C2-C4-N5-H13 -165°; C2-C4-C6-C7 62°; C4-C6-C7-C8 -87°	0.06
3	H10-N1-C2-O3 172°; N1-C2-C4-N5 -10°; C2-C4-N5-H13 -82°; C2-C4-C6-C7 73°; C4-C6-C7-C8 -149°	0.13
4	H10-N1-C2-O3 173°; N1-C2-C4-N5 -11°; C2-C4-N5-H13 -84°; C2-C4-C6-C7 -171°; C4-C6-C7-C8 80°	0.15
5	H10-N1-C2-O3 -174°; N1-C2-C4-N5 16°; C2-C4-N5-H13 -167°; C2-C4-C6-C7 -173°; C4-C6-C7-C8 147°	0.15

### CCC(=O)OC

conformer	shape	ΔE (kcal/mol)
1	C1-C2-C3-O4 0°; C2-C3-O5-C6 180°	0.00
2	C1-C2-C3-O4 -98°; C2-C3-O5-C6 -178°	0.87
3	C1-C2-C3-O4 0°; C2-C3-O5-C6 1°	7.34

### CP(C)[C@H]1CC[C@H](/N=C\c2ccc3ncnnc3c2)C1

conformer	shape	ΔE (kcal/mol)
1	C1-P2-C4-C5 170°; C6-C7-N8-C9 112°; N8-C9-C10-C11 -47°	0.00
2	C1-P2-C4-C5 -76°; C6-C7-N8-C9 136°; N8-C9-C10-C11 -130°	0.17
3	C1-P2-C4-C5 -45°; C6-C7-N8-C9 144°; N8-C9-C10-C11 -143°	0.76
4	C1-P2-C4-C5 57°; C6-C7-N8-C9 139°; N8-C9-C10-C11 44°	0.85
5	C1-P2-C4-C5 -49°; C6-C7-N8-C9 108°; N8-C9-C10-C11 142°	0.88

### CP(C)[C@H]1CC[C@@H](/N=C/c2ccc3ncnnc3c2)C1

conformer	shape	ΔE (kcal/mol)
1	C1-P2-C4-C5 174°; C6-C7-N8-C9 -124°; N8-C9-C10-C11 0°	0.00
2	C1-P2-C4-C5 171°; C6-C7-N8-C9 -125°; N8-C9-C10-C11 1°	0.34
3	C1-P2-C4-C5 -173°; C6-C7-N8-C9 -125°; N8-C9-C10-C11 -2°	1.18
4	C1-P2-C4-C5 58°; C6-C7-N8-C9 -126°; N8-C9-C10-C11 1°	1.30
5	C1-P2-C4-C5 72°; C6-C7-N8-C9 -124°; N8-C9-C10-C11 -178°	1.98